A distorted molecule: calculated positions (Å) and forces (kcal/mol/Å, ±0.2); atoms in the order of the SMILES, hydrogens last

C=C[C@@H](CCl)O/C=C/CCO:

Energy above the relaxed shape: 104.6 kcal/mol

atom x y z Fx Fy Fz
C1 -0.687 3.108 1.081 62.1 -98.6 -166.2
C2 0.480 2.365 1.012 -86.6 35.8 -49.2
C3 0.984 1.544 -0.242 13.8 193.6 84.7
C4 2.332 2.238 -0.590 27.7 -93.0 16.5
Cl5 2.344 3.832 -1.196 -6.7 17.8 -7.9
O6 1.175 0.347 0.139 -21.6 -140.6 16.8
C7 -0.156 -0.412 0.285 187.6 32.6 -16.6
C8 0.143 -1.650 0.369 -79.1 -152.7 33.8
C9 -1.293 -2.493 0.609 101.4 -47.2 -43.2
C10 -1.434 -3.480 -0.615 -89.1 164.3 46.8
O11 -1.645 -2.615 -1.682 10.2 28.8 -59.3
H12 -1.287 3.149 0.071 20.3 1.0 51.5
H13 -1.007 3.605 1.851 -37.2 62.1 96.9
H14 1.086 2.379 1.840 36.9 -8.9 42.8
H15 0.320 1.754 -0.992 -42.6 2.1 -56.2
H16 3.084 2.092 0.258 -28.7 12.2 -20.6
H17 2.638 1.461 -1.313 16.8 21.8 -10.3
H18 -0.892 0.256 0.258 -79.0 41.1 3.7
H19 1.076 -2.393 0.361 -44.6 62.2 -1.8
H20 -2.127 -1.900 0.848 -23.2 20.3 -10.4
H21 -1.178 -3.191 1.381 13.5 -12.6 45.9
H22 -2.294 -4.042 -0.477 -48.5 -17.8 2.6
H23 -0.772 -4.143 -0.813 124.3 -89.5 -15.0
H24 -0.902 -1.956 -1.811 -27.6 -34.8 14.7